# Geometry and vibrations of CC(=O)NCC(=C=O)C(C)(C)C, C9H15NO2 (computed, gas phase, Å, at the energy minimum)

27
CC(=O)NCC(=C=O)C(C)(C)C
C -0.946 0.392 0.821
H 2.499 0.381 0.571
H 0.992 -0.408 -3.791
H 0.075 1.510 3.125
C -0.079 -0.579 -3.707
C -1.501 -0.595 -0.179
H 0.648 2.461 1.745
H -0.610 0.338 -3.952
H -1.095 -1.587 0.008
H 1.377 -0.499 -0.464
C 0.488 0.330 1.342
H 1.774 1.453 2.657
H 0.015 -1.021 2.975
H -1.464 0.597 -1.935
C -0.371 -1.083 -2.315
H 1.715 -1.033 2.483
C 1.481 0.374 0.178
C 0.756 1.511 2.272
O -2.513 2.120 1.669
O 0.093 -2.133 -1.902
C 0.688 -0.973 2.119
N -1.167 -0.284 -1.558
C -1.771 1.312 1.273
H -0.350 -1.355 -4.419
H 0.512 -1.844 1.487
H -2.585 -0.658 -0.079
H 1.340 1.274 -0.422

Harmonic vibrations (cm^-1): 16, 40, 50, 74, 82, 137, 172, 207, 246, 275, 294, 303, 318, 337, 366, 404, 433, 441, 450, 504, 580, 620, 631, 638, 728, 845, 876, 944, 956, 966, 994, 1024, 1052, 1052, 1059, 1102, 1155, 1244, 1247, 1263, 1280, 1297, 1371, 1401, 1402, 1407, 1416, 1431, 1480, 1484, 1490, 1493, 1495, 1499, 1513, 1516, 1529, 1554, 1742, 2163, 3026, 3027, 3032, 3057, 3058, 3100, 3102, 3106, 3113, 3116, 3124, 3128, 3141, 3149, 3651
Zero-point energy: 6.262 eV
Entropy at 298.15 K (vibrations below 60 cm^-1 counted as 60): 495.3 J/(mol K)
Rotational constants (GHz): 1.343, 0.597, 0.496